(PbS)5 clusters (±0.5 kcal/mol), calculated:

isomer,shape,neighbours per atom,relative energy (kcal/mol)
A,compact,3.2,0
B,compact,3.0,3
C,compact,3.0,8
D,compact,3.2,12
E,compact,2.8,16
F,long,2.8,19
G,compact,2.6,20

Isomer A (Å):
10
Pb5S5
Pb      0.605     -2.028      0.694
Pb      0.270      0.996     -1.720
S      -1.324      2.573      0.022
Pb      3.195      0.490      0.786
S      -1.409     -1.004     -0.604
S       0.821      0.286      2.262
S       2.274      2.576     -0.476
S       2.191     -1.002     -1.100
Pb      0.724      3.004      1.574
Pb     -1.865      0.485      1.484

Neighbours:
Pb: 4 with 3 S, 1 with 4 S
S: 4 with 3 Pb, 1 with 4 Pb

Isomer B (Å):
Pb 0.174 0.077 -2.508
Pb 2.459 1.250 1.863
Pb 0.872 3.175 -0.674
S -0.800 -1.285 -0.488
Pb -1.891 0.916 0.530
S 0.026 2.363 1.673
S 2.307 0.845 -0.952
S -1.293 2.164 -1.810
Pb 1.778 -1.758 0.080
S 1.834 -1.103 2.511

Neighbours:
Pb: 5 with 3 S
S: 3 with 3 Pb, 1 with 4 Pb, 1 with 2 Pb

Isomer C (Å):
Pb (1.14, -0.08, 2.01); S (0.88, -0.10, 4.67); Pb (-1.82, 0.56, 4.47); S (-1.87, -0.04, 7.15); Pb (0.72, -0.36, 7.42); S (-0.16, 1.94, 2.07); Pb (0.96, 2.67, 4.72); S (-1.61, 3.10, 5.17); Pb (-1.49, 2.53, 7.78); S (1.12, 2.19, 7.54)

Neighbours:
Pb: 3 with 3 S, 1 with 2 S, 1 with 4 S
S: 3 with 3 Pb, 1 with 4 Pb, 1 with 2 Pb